Electron affinities of radicals (computed, gas phase, 298.15 K, ±0.02 eV)

radical: anion | electron affinity (eV)
- CC1[CH]C(=O)N(N(C)C)C1: CC1[CH-]C(=O)N(N(C)C)C1 | 1.661